## Bond dissociation enthalpies, computed (gas phase, 298.15 K, machine-learned potential, ±0.5 kcal/mol)

### COC(=O)CC#CCC(C)(C)C

bond	radicals formed	bond dissociation enthalpy (kcal/mol)
C-O	[CH3] + CC(C)(C)CC#CCC([O])=O	87.5
C-O	C[O] + CC(C)(C)CC#CC[C]=O	100.0
C-C	CO[C]=O + [CH2]C#CCC(C)(C)C	80.6
C-C	[CH2]C(=O)OC + [C]#CCC(C)(C)C	119.0
C-C	[C]#CCC(=O)OC + [CH2]C(C)(C)C	127.6
C-C	[CH2]C#CCC(=O)OC + C[C](C)C	77.7
C-C	COC(=O)CC#CC[C](C)C + [CH3]	89.0
C-H	[CH2]OC(=O)CC#CCC(C)(C)C + [H]	99.6
C-H	COC(=O)[CH]C#CCC(C)(C)C + [H]	84.1
C-H	COC(=O)CC#C[CH]C(C)(C)C + [H]	90.1
C-H	[CH2]C(C)(C)CC#CCC(=O)OC + [H]	102.6

### CCN1CC(Br)CC1=O

bond	radicals formed	bond dissociation enthalpy (kcal/mol)
C-C	[CH3] + [CH2]N1CC(Br)CC1=O	83.0
C-N	[CH2]C + O=C1CC(Br)C[N]1	95.0
C-Br	CCN1C[CH]CC1=O + [Br]	68.1
C-H	[CH2]CN1CC(Br)CC1=O + [H]	101.8
C-H	C[CH]N1CC(Br)CC1=O + [H]	92.8
C-H	CCN1[CH]C(Br)CC1=O + [H]	87.2
C-H	CCN1C[C](Br)CC1=O + [H]	96.9
C-H	CCN1CC(Br)[CH]C1=O + [H]	94.0

### CCc1ccc2cc(OC)oc2c1

bond	radicals formed	bond dissociation enthalpy (kcal/mol)
C-C	[CH3] + [CH2]c1ccc2cc(OC)oc2c1	76.5
C-C	[CH2]C + COc1cc2cc[c]cc2o1	102.4
C-O	CCc1ccc2c[c]oc2c1 + C[O]	110.4
C-O	CCc1ccc2cc([O])oc2c1 + [CH3]	45.4
C-H	[CH2]Cc1ccc2cc(OC)oc2c1 + [H]	101.7
C-H	C[CH]c1ccc2cc(OC)oc2c1 + [H]	86.4
C-H	CCc1[c]cc2cc(OC)oc2c1 + [H]	112.9
C-H	CCc1c[c]c2cc(OC)oc2c1 + [H]	113.2
C-H	CCc1ccc2[c]c(OC)oc2c1 + [H]	120.9
C-H	[CH2]Oc1cc2ccc(CC)cc2o1 + [H]	99.4
C-H	CCc1[c]c2oc(OC)cc2cc1 + [H]	114.9

### CC(C)(C)NN(c1cccc(N)c1)C(O)[Si](C)(C)C

bond	radicals formed	bond dissociation enthalpy (kcal/mol)
C-C	[CH3] + C[C](C)NN(c1cccc(N)c1)C(O)[Si](C)(C)C	80.6
C-N	C[C](C)C + C[Si](C)(C)C(O)N([NH])c1cccc(N)c1	61.4
N-N	CC(C)(C)[NH] + C[Si](C)(C)C(O)[N]c1cccc(N)c1	50.0
C-N	CC(C)(C)N[N]C(O)[Si](C)(C)C + Nc1c[c]ccc1	77.4
C-N	CC(C)(C)NN(c1c[c]ccc1)C(O)[Si](C)(C)C + [NH2]	103.9
C-N	CC(C)(C)N[N]c1cccc(N)c1 + C[Si](C)(C)[CH]O	52.5
C-O	CC(C)(C)NN([CH][Si](C)(C)C)c1cccc(N)c1 + [OH]	85.2
C-Si	CC(C)(C)NN([CH]O)c1cccc(N)c1 + C[Si](C)C	79.9
C-Si	C[Si](C)C(O)N(NC(C)(C)C)c1cccc(N)c1 + [CH3]	92.6
C-H	[CH2]C(C)(C)NN(c1cccc(N)c1)C(O)[Si](C)(C)C + [H]	102.6
N-H	CC(C)(C)[N]N(c1cccc(N)c1)C(O)[Si](C)(C)C + [H]	85.7
C-H	CC(C)(C)NN(c1[c]ccc(N)c1)C(O)[Si](C)(C)C + [H]	113.6
C-H	CC(C)(C)NN(c1c[c]cc(N)c1)C(O)[Si](C)(C)C + [H]	112.4
C-H	CC(C)(C)NN(c1cc[c]c(N)c1)C(O)[Si](C)(C)C + [H]	113.4
N-H	CC(C)(C)NN(c1cccc([NH])c1)C(O)[Si](C)(C)C + [H]	91.3
C-H	CC(C)(C)NN(c1[c]c(N)ccc1)C(O)[Si](C)(C)C + [H]	113.3
C-H	CC(C)(C)NN([C](O)[Si](C)(C)C)c1cccc(N)c1 + [H]	85.2
O-H	CC(C)(C)NN(c1cccc(N)c1)C([O])[Si](C)(C)C + [H]	88.1
C-H	[CH2][Si](C)(C)C(O)N(NC(C)(C)C)c1cccc(N)c1 + [H]	100.9

### COCC(C)=Cc1ccc(C)cc1

bond	radicals formed	bond dissociation enthalpy (kcal/mol)
C-O	[CH3] + CC(=Cc1ccc(C)cc1)C[O]	83.8
C-O	C[O] + [CH2]C(C)=Cc1ccc(C)cc1	68.4
C-C	[CH2]OC + C[C]=Cc1ccc(C)cc1	93.8
C-C	COC[C]=Cc1ccc(C)cc1 + [CH3]	99.4
C-C	[CH]=C(C)COC + Cc1cc[c]cc1	116.0
C-C	COCC(C)=Cc1cc[c]cc1 + [CH3]	103.4
C-H	[CH2]OCC(C)=Cc1ccc(C)cc1 + [H]	96.2
C-H	CO[CH]C(C)=Cc1ccc(C)cc1 + [H]	79.5
C-H	[CH2]C(=Cc1ccc(C)cc1)COC + [H]	85.5
C-H	COCC(C)=[C]c1ccc(C)cc1 + [H]	102.5
C-H	COCC(C)=Cc1[c]cc(C)cc1 + [H]	112.0
C-H	COCC(C)=Cc1c[c]c(C)cc1 + [H]	112.4
C-H	[CH2]c1ccc(C=C(C)COC)cc1 + [H]	88.8

### C=CC=C(S)C(=O)C(F)F

bond	radicals formed	bond dissociation enthalpy (kcal/mol)
C-C	[CH]=C + [CH]=C(S)C(=O)C(F)F	118.9
C-S	C=CC=[C]C(=O)C(F)F + [SH]	89.6
C-C	C=CC=[C]S + O=[C]C(F)F	95.5
C-C	C=CC=C(S)[C]=O + F[CH]F	81.0
C-F	C=CC=C(S)C(=O)[CH]F + [F]	109.3
C-H	[CH]=CC=C(S)C(=O)C(F)F + [H]	112.2
C-H	C=[C]C=C(S)C(=O)C(F)F + [H]	92.8
C-H	C=C[C]=C(S)C(=O)C(F)F + [H]	103.7
S-H	C=CC=C([S])C(=O)C(F)F + [H]	82.2
C-H	C=CC=C(S)C(=O)[C](F)F + [H]	95.9

### COC(=O)c1cncc(F)c1

bond	radicals formed	bond dissociation enthalpy (kcal/mol)
C-O	[CH3] + [O]C(=O)c1cncc(F)c1	89.4
C-O	C[O] + O=[C]c1cncc(F)c1	101.5
C-C	CO[C]=O + Fc1c[c]cnc1	107.0
C-F	COC(=O)c1c[c]cnc1 + [F]	125.3
C-H	[CH2]OC(=O)c1cncc(F)c1 + [H]	99.5
C-H	COC(=O)c1[c]ncc(F)c1 + [H]	109.4
C-H	COC(=O)c1cn[c]c(F)c1 + [H]	108.4
C-H	COC(=O)c1[c]c(F)cnc1 + [H]	116.1

### [O-][N+]#Cc1ccncc1

bond	radicals formed	bond dissociation enthalpy (kcal/mol)
C-C	[C]#[N+][O-] + [c]1ccncc1	108.6
C-H	[O-][N+]#Cc1[c]cncc1 + [H]	114.9
C-H	[O-][N+]#Cc1c[c]ncc1 + [H]	107.9